## Acidities (computed, isolated molecules, 298.15 K, machine-learned potential, ±0.019 eV)

### CSCNCC=O

ion formed: atom, deprotonation enthalpy (eV)
CSCN[CH-]C=O: C, 15.434

### CSCNCN

CSCNC[NH-]: N, 16.761

### CSCNCNC(C)=O

CSCNC[N-]C(C)=O: N, 15.354
[CH2-]C(=O)NCNCSC: C, 16.333

### CSCNCO

CSCNC[O-]: O, 15.915

### CSCNCOC(C)=O

[CH2-]C(=O)OCNCSC: C, 15.845